Calculated positions (bohr) and forces (hartree/bohr, ±0.00018), one bond to hydrogen stretched or pressed. Atoms in the order of the SMILES, hydrogens last

molecule,bond,relaxed length (bohr),length (bohr),"force on H, away from its neighbour (hartree/bohr)",energy above the relaxed shape (hartree)
C#CC[C@H](F)CCC(C)=O,C4–H14,2.058,2.469,-0.0767,0.0193
CN(/C=C\[S@](C)=O)COc1ccccc1,C6–H21,2.056,2.262,-0.0522,0.0060

## C#CC[C@H](F)CCC(C)=O

atom,x (bohr),y (bohr),z (bohr),Fx (hartree/bohr),Fy (hartree/bohr),Fz (hartree/bohr)
C1,4.335,-5.596,-1.427,-0.0004,0.0000,0.0001
C2,2.127,-5.318,-0.946,0.0011,-0.0001,-0.0003
C3,-0.530,-4.902,-0.337,0.0016,0.0017,0.0043
C4,-1.033,-2.185,0.465,0.0323,0.0140,0.0554
F5,-3.576,-2.069,1.189,0.0052,0.0002,-0.0004
C6,-0.595,-0.289,-1.623,0.0019,0.0017,0.0040
C7,-1.255,2.394,-0.847,-0.0004,0.0006,-0.0004
C8,0.551,3.528,1.061,0.0018,-0.0010,0.0003
C9,-0.170,6.068,2.123,-0.0010,-0.0002,-0.0003
O10,2.478,2.457,1.687,-0.0006,0.0018,-0.0005
H11,6.282,-5.851,-1.844,-0.0004,0.0000,0.0001
H12,-1.098,-6.152,1.197,-0.0001,-0.0001,-0.0002
H13,-1.709,-5.343,-1.968,-0.0006,0.0005,-0.0006
H14,0.307,-1.617,2.460,-0.0409,-0.0179,-0.0624
H15,1.386,-0.395,-2.171,0.0002,-0.0002,0.0001
H16,-1.738,-0.840,-3.249,-0.0005,-0.0007,0.0002
H17,-3.170,2.495,-0.081,0.0002,-0.0001,-0.0001
H18,-1.243,3.644,-2.495,-0.0001,-0.0003,0.0004
H19,1.319,6.764,3.347,0.0004,0.0002,0.0002
H20,-1.925,5.893,3.189,0.0002,0.0000,0.0000
H21,-0.518,7.407,0.597,0.0000,0.0000,0.0001

## CN(/C=C\[S@](C)=O)COc1ccccc1

atom,x (bohr),y (bohr),z (bohr),Fx (hartree/bohr),Fy (hartree/bohr),Fz (hartree/bohr)
C1,-1.457,-4.819,0.239,-0.0001,-0.0004,0.0000
N2,0.705,-3.441,-0.730,0.0005,0.0006,-0.0001
C3,0.422,-1.457,-2.353,0.0010,-0.0005,0.0003
C4,-1.672,-0.391,-3.354,-0.0008,0.0005,0.0001
S5,-4.809,-0.918,-2.354,0.0005,-0.0010,-0.0009
C6,-6.241,0.830,-4.882,0.0104,-0.0218,-0.0405
O7,-5.254,0.581,-0.010,-0.0001,0.0002,-0.0008
C8,2.993,-3.601,0.709,-0.0003,-0.0006,-0.0002
O9,2.845,-2.408,3.110,0.0001,0.0001,-0.0001
C10,2.750,0.204,2.965,-0.0002,-0.0006,0.0002
C11,0.431,1.430,2.941,-0.0002,0.0002,0.0000
C12,0.370,4.055,2.810,-0.0002,-0.0001,-0.0001
C13,2.605,5.434,2.713,0.0001,-0.0003,0.0000
C14,4.919,4.183,2.745,0.0003,0.0001,0.0000
C15,4.999,1.560,2.869,0.0000,0.0003,-0.0001
H16,-0.765,-6.365,1.401,-0.0001,0.0000,0.0000
H17,-2.546,-5.587,-1.326,-0.0001,0.0000,0.0001
H18,-2.690,-3.632,1.393,0.0000,0.0000,0.0000
H19,2.215,-0.642,-2.918,-0.0002,0.0000,0.0001
H20,-1.385,1.199,-4.604,-0.0001,-0.0001,-0.0002
H21,-5.775,-0.186,-6.849,-0.0110,0.0235,0.0453
H22,-5.512,2.753,-4.842,0.0005,-0.0003,-0.0016
H23,-8.263,0.829,-4.528,-0.0002,-0.0008,-0.0016
H24,3.401,-5.570,1.129,-0.0001,0.0004,0.0001
H25,4.522,-2.775,-0.401,0.0001,0.0001,-0.0001
H26,-1.310,0.363,2.977,0.0003,0.0001,0.0000
H27,-1.439,5.002,2.760,0.0000,0.0001,0.0000
H28,2.548,7.473,2.615,0.0000,0.0002,0.0000
H29,6.662,5.248,2.681,-0.0002,-0.0001,0.0001
H30,6.777,0.554,2.917,0.0000,0.0000,0.0000